**Calculated tautomeric equilibria (isolated molecules, 298.15 K, machine-learned potential, ±0.5 kcal/mol)**

tautomer A,tautomer B,ΔH (A to B) (kcal/mol),ΔG (A to B) (kcal/mol)
C#CC(N)C(=O)NCF,C#CC(N)C(O)=NCF,13.7,13.9
C#CC(N)C(=O)NCF,C#CC(=N)C(O)NCF,17.7,18.0
C#CC(N)C(=O)NCF,C#CC(N)=C(O)NCF,15.5,15.7
C#CC(N)C(=O)NCN,C#CC(N)C(O)=NCN,13.5,14.0
C#CC(N)C(=O)NCN,C#CC(=N)C(O)NCN,20.6,20.6
C#CC(N)C(=O)NCN,C#CC(N)=C(O)NCN,13.5,14.2
C#CC(N)C(=O)NCNC(C)=O,C#CC(N)=C(O)NCN=C(C)O,26.7,27.5
C#CC(N)C(=O)NCNC(C)=O,C#CC(=N)C(O)NCN=C(C)O,33.8,35.0
C#CC(N)C(=O)NCNC(C)=O,C#CC(N)C(O)=NCN=C(C)O,27.4,28.7
C#CC(N)C(=O)NCNC(C)=O,C#CC(=N)C(O)NCNC(=C)O,45.3,46.6
C#CC(N)C(=O)NCOC,C#CC(N)C(O)=NCOC,13.8,14.0
C#CC(N)C(=O)NCOC,C#CC(=N)C(O)NCOC,20.7,21.0
C#CC(N)C(=O)NCOC,C#CC(N)=C(O)NCOC,16.7,16.6
C#CC(N)C(=O)NCS,C#CC(N)C(O)=NCS,14.2,14.6
C#CC(N)C(=O)NCS,C#CC(=N)C(O)NCS,19.9,20.0
C#CC(N)C(=O)NCS,C#CC(N)=C(O)NCS,13.5,13.5
C#CC(N)C(=O)NC[N+](=O)[O-],C#CC(=N)C(O)NC=[N+]([O-])O,27.6,28.0
C#CC(N)C(=O)NC[N+](=O)[O-],C#CC(N)C(O)=NC=[N+]([O-])O,20.3,21.0
C#CC(N)C(=O)NC[N+](=O)[O-],C#CC(N)=C(O)NC=[N+]([O-])O,21.4,21.0
C#CC(N)C(=O)NC[N+](=O)[O-],C#CC(N)=C(O)NC[N+](=O)[O-],11.3,11.6
C#CC(N)C(=O)NCc1ccccc1,C#CC(N)=C(O)NCc1ccccc1,14.4,14.9
C#CC(N)C(=O)NCc1ccccc1,C#CC(=N)C(O)NCc1ccccc1,18.9,19.0
C#CC(N)C(=O)NCc1ccccc1,C#CC(N)C(O)=NCc1ccccc1,14.0,14.1
C#CCC(N)C(=O)NC,C#CCC(N)C(O)=NC,13.0,13.3
C#CCC(N)C(=O)NC,C#CC=C(N)C(O)NC,20.1,20.8
C#CCC(N)C(=O)NC,C#CCC(N)=C(O)NC,25.2,25.5
C#CCC(N)C(=O)NC,C#CCC(=N)C(O)NC,20.9,21.7